# Reaction thermochemistry (computed, gas phase, 298.15 K, ±0.7 kcal/mol)

reaction,type,reaction enthalpy (kcal/mol)
CC#CNC(=O)Nc1ccncc1 + C -> C#CNC(=O)Nc1ccncc1 + CC,exchange of groups with methane,6.9
CC#CNC(=O)Nc1ccncc1 + [H][H] -> CC=CNC(=O)Nc1ccncc1,hydrogenation of the C#C bond to C=C,-43.5
CC#CNC(=O)Nc1ccncc1 + O -> CC#CNC(=O)O + Nc1ccncc1,hydrolysis of the C(=O)-N bond,3.2
CC#CNC(=O)Nc1ccncc1 + O -> CC#CN + O=C(O)Nc1ccncc1,hydrolysis of the C(=O)-N bond,2.8
CC(=O)CNC(=O)NC(C)(C)C + C#N -> CC(O)(C#N)CNC(=O)NC(C)(C)C,addition of hydrogen cyanide to the carbonyl group,-14.0
CC(=O)CNC(=O)NC(C)(C)C + CN -> CN=C(C)CNC(=O)NC(C)(C)C + O,imine formation with methylamine,-1.2
CC(=O)CNC(=O)NC(C)(C)C + O -> CC(O)(O)CNC(=O)NC(C)(C)C,hydration of the carbonyl group,-8.0
CC(=O)CNC(=O)NC(C)(C)C + NO -> CC(CNC(=O)NC(C)(C)C)=NO + O,oxime formation,-9.9
CC(=O)CNC(=O)NCC#N + CN -> CN=C(C)CNC(=O)NCC#N + O,imine formation with methylamine,-1.8
CC(=O)CNC(=O)NCC#N + [H][H] -> CC(O)CNC(=O)NCC#N,hydrogenation of the C=O bond,-13.5
CC(=O)CNC(=O)NCC#N + C -> C#N + CCNC(=O)NCC(C)=O,exchange of groups with methane,6.1
CC(=O)CNC(=O)NCC#N + NO -> CC(CNC(=O)NCC#N)=NO + O,oxime formation,-9.7
CC(=O)CNC(=O)NCC(=O)O + O -> CC(O)(O)CNC(=O)NCC(=O)O,hydration of the carbonyl group,-7.2
CC(=O)CNC(=O)NCC(=O)O + NO -> CC(CNC(=O)NCC(=O)O)=NO + O,oxime formation,-10.0
CC(=O)CNC(=O)NCC(=O)O + ClCl -> CC(=O)CNC(=O)NC(Cl)C(=O)O + Cl,chlorination of a saturated carbon,-27.6
CC(=O)CNC(=O)NCC(=O)O + O -> CC(=O)CN + O=C(O)CNC(=O)O,hydrolysis of the C(=O)-N bond,4.8
CC(=O)CNC(=O)NCCO + CO -> COC(C)(O)CNC(=O)NCCO,addition of methanol to the carbonyl group,-10.3
CC(=O)CNC(=O)NCCO + ClCl -> CC(=O)CNC(=O)NC(Cl)CO + Cl,chlorination of a saturated carbon,-33.6
CC(=O)CNC(=O)NCCO -> CC(=O)CNC(=O)NCC=O + [H][H],loss of hydrogen from the alcohol,17.6
CC(=O)CNC(=O)NCCO + [H][H] -> CC(O)CNC(=O)NCCO,hydrogenation of the C=O bond,-14.7
CC(=O)CNC(=O)NCN + C#N -> CC(O)(C#N)CNC(=O)NCN,addition of hydrogen cyanide to the carbonyl group,-14.3
CC(=O)CNC(=O)NCN + O -> CC(O)(O)CNC(=O)NCN,hydration of the carbonyl group,-9.4
CC(=O)CNC(=O)NCN + ClCl -> NCNC(=O)NCC(=O)CCl + Cl,chlorination of a saturated carbon,-25.5
CC(=O)CNC(=O)NCN + O -> CC(=O)CNC(=O)O + NCN,hydrolysis of the C(=O)-N bond,3.3
CC(=O)CNC(=O)NO + O -> CC(=O)CN + O=C(O)NO,hydrolysis of the C(=O)-N bond,8.7
CC(=O)CNC(=O)NO + CN -> CN=C(C)CNC(=O)NO + O,imine formation with methylamine,-0.2
CC(=O)CNC(=O)NO + NO -> CC(CNC(=O)NO)=NO + O,oxime formation,-9.8
CC(=O)CNC(=O)NO + [H][H] -> CC(O)CNC(=O)NO,hydrogenation of the C=O bond,-14.5
CC(=O)CNC(=O)Nc1ccc(N)cc1 + ClCl -> CC(=O)CNC(=O)Nc1ccc(N)cc1Cl + Cl,chlorination of the aromatic ring,-30.2
CC(=O)CNC(=O)Nc1ccc(N)cc1 + C -> CC + Nc1ccc(NC(=O)NCC=O)cc1,exchange of groups with methane,10.3
CC(=O)CNC(=O)Nc1ccc(N)cc1 + ClCl -> CC(=O)CNC(=O)Nc1ccc(N)c(Cl)c1 + Cl,chlorination of the aromatic ring,-30.2
CC(=O)CNC(=O)Nc1ccc(N)cc1 + O[N+](=O)[O-] -> CC(=O)CNC(=O)Nc1ccc(N)c([N+](=O)[O-])c1 + O,nitration of the aromatic ring with nitric acid,-31.2